# Conformers of CC(=O)O[C@H](O)C[N+](=O)[O-] (calculated, isolated molecules, atoms numbered as in the SMILES, hydrogens last, ±0.1 kcal/mol)

| conformer | shape | relative energy (kcal/mol) |
| --- | --- | --- |
| 1 | C1-C2-O4-C5 -176°; C2-O4-C5-O6 -69°; O4-C5-O6-H15 72°; O4-C5-C7-N8 -60°; C5-C7-N8-O9 130°; hydrogen bond O6-H···O3 2.17 Å | 0.00 |
| 2 | C1-C2-O4-C5 -179°; C2-O4-C5-O6 -67°; O4-C5-O6-H15 76°; O4-C5-C7-N8 -174°; C5-C7-N8-O9 -130°; hydrogen bond O6-H···O3 2.21 Å | 0.67 |
| 3 | C1-C2-O4-C5 179°; C2-O4-C5-O6 -157°; O4-C5-O6-H15 -75°; O4-C5-C7-N8 52°; C5-C7-N8-O9 -120°; hydrogen bond O6-H···O10 2.03 Å | 1.38 |
| 4 | C1-C2-O4-C5 174°; C2-O4-C5-O6 57°; O4-C5-O6-H15 -60°; O4-C5-C7-N8 -51°; C5-C7-N8-O9 -75°; hydrogen bond O6-H···O3 2.02 Å | 1.70 |
| 5 | C1-C2-O4-C5 -180°; C2-O4-C5-O6 -65°; O4-C5-O6-H15 69°; O4-C5-C7-N8 73°; C5-C7-N8-O9 -76°; hydrogen bond O6-H···O3 2.12 Å | 2.98 |